# Computed enthalpies of homolysis of NCC1CCCOC1Br (gas phase, 298.15 K, some bonds left out, from a machine-learned potential, ±0.5 kcal/mol)

| bond | radicals formed | enthalpy of homolysis (kcal/mol) |
| --- | --- | --- |
| C-N | amino radical ([NH2]) + [CH2]C1CCCOC1Br | 87.0 |
| C-Br | NCC1[CH]OCCC1 + bromine atom ([Br]) | 72.3 |
| N-H | [NH]CC1CCCOC1Br + hydrogen atom ([H]) | 99.8 |
| C-H | N[CH]C1CCCOC1Br + hydrogen atom ([H]) | 92.7 |
| C-H | NCC1[CH]CCOC1Br + hydrogen atom ([H]) | 99.8 |
| C-H | NCC1C[CH]COC1Br + hydrogen atom ([H]) | 100.4 |
| C-H | NCC1CC[CH]OC1Br + hydrogen atom ([H]) | 97.8 |
| C-H | NCC1CCCO[C]1Br + hydrogen atom ([H]) | 98.2 |